Isomers of C7H10O3, computed (isolated molecules, 298.15 K, ±0.2 kcal/mol)

isomer                    enthalpy above the lowest of these (kcal/mol)
C=CO[C@@H](C)/C=C/C(=O)O  0.0
C=CO[C@@H](C)/C=C\C(=O)O  1.4